**Reaction enthalpies from bond strengths, calculated (gas phase, 298.15 K, bond dissociation enthalpies in kJ/mol, from a machine-learned potential, ±2 kJ/mol)**

COC=CC(C=O)C(F)F + bromine, BrBr -> O=CC(Br)C(F)F + COC=CBr; broken C-C in COC=CC(C=O)C(F)F 400.1, Br-Br in bromine, BrBr 192.5; formed C-Br in O=CC(Br)C(F)F 252.6, C-Br in COC=CBr 332.1; ΔH 592.6 - 584.7 = 7.9 kJ/mol

C=CCC(O)O + hydrogen peroxide, OO -> C=C(O)CC(O)O + water, O; broken C-H in C=CCC(O)O 455.2, O-O in hydrogen peroxide, OO 209.5; formed C-O in C=C(O)CC(O)O 468.3, H-O in water, O 496.4; ΔH 664.7 - 964.7 = -300.0 kJ/mol